## Computed electron affinities of radicals (gas phase, 298.15 K, machine-learned potential, ±2 kJ/mol)

{"radical": "[NH]CN1CCN(Cc2ccccc2)CC1", "anion": "[NH-]CN1CCN(Cc2ccccc2)CC1", "electron_affinity_kj_per_mol": 112.3}
{"radical": "CN(C)[C]1CC(CO)CCC1=O", "anion": "CN(C)[C-]1CC(CO)CCC1=O", "electron_affinity_kj_per_mol": 134.8}
{"radical": "CC[C](C=O)Oc1ccccc1", "anion": "CC[C-](C=O)Oc1ccccc1", "electron_affinity_kj_per_mol": 174.6}
{"radical": "CC(C)CN=CC[O]", "anion": "CC(C)CN=CC[O-]", "electron_affinity_kj_per_mol": 203.0}
{"radical": "CN(C)C1CC(C[O])CCC1=O", "anion": "CN(C)C1CC(C[O-])CCC1=O", "electron_affinity_kj_per_mol": 209.1}
{"radical": "[CH2]C(=O)CC(=O)C=CCC1CC1", "anion": "[CH2-]C(=O)CC(=O)C=CCC1CC1", "electron_affinity_kj_per_mol": 226.6}
{"radical": "C=COC(C#CC)C=C[O]", "anion": "C=COC(C#CC)C=C[O-]", "electron_affinity_kj_per_mol": 236.3}
{"radical": "Cc1ccc2ccc([S])cc2n1", "anion": "Cc1ccc2ccc([S-])cc2n1", "electron_affinity_kj_per_mol": 249.6}
{"radical": "CC(=O)[CH]C(=O)C=CCC1CC1", "anion": "CC(=O)[CH-]C(=O)C=CCC1CC1", "electron_affinity_kj_per_mol": 276.5}